Bond dissociation enthalpies (calculated, isolated molecules, 298.15 K, some bonds left out, ±0.6 kcal/mol):

**O=P(O)(O)OC(CO)CF**

bond	radicals formed	bond dissociation enthalpy (kcal/mol)
C-C	O=P(O)(O)O[CH]CF + [CH2]O	88.2
C-C	O=P(O)(O)O[CH]CO + [CH2]F	89.1
C-H	O=P(O)(O)OC([CH]O)CF + [H]	91.7
C-O	[CH2]C(CF)OP(=O)(O)O + [OH]	95.4
C-O	[O]P(=O)(O)O + OC[CH]CF	95.6
C-H	O=P(O)(O)O[C](CO)CF + [H]	96.6
C-H	O=P(O)(O)OC([CH]F)CO + [H]	99.5
O-H	[O]CC(CF)OP(=O)(O)O + [H]	107.4
C-F	[CH2]C(CO)OP(=O)(O)O + [F]	109.4
O-P	O=[P](O)O + [O]C(CO)CF	114.4
O-H	[O]P(=O)(O)OC(CO)CF + [H]	115.6
O-P	O=[P](O)OC(CO)CF + [OH]	123.6

**O=P(O)(O)OC(CO)OC(F)(F)F**

bond	radicals formed	bond dissociation enthalpy (kcal/mol)
C-C	O=P(O)(O)O[CH]OC(F)(F)F + [CH2]O	92.9
C-H	O=P(O)(O)OC([CH]O)OC(F)(F)F + [H]	94.4
C-O	[O]P(=O)(O)O + OC[CH]OC(F)(F)F	98.2
C-H	O=P(O)(O)O[C](CO)OC(F)(F)F + [H]	98.6
C-O	[O]C(CO)OP(=O)(O)O + F[C](F)F	98.7
C-O	O=P(O)(O)O[CH]CO + [O]C(F)(F)F	99.0
O-H	[O]CC(OC(F)(F)F)OP(=O)(O)O + [H]	106.8
O-P	O=[P](O)O + [O]C(CO)OC(F)(F)F	111.3
O-H	[O]P(=O)(O)OC(CO)OC(F)(F)F + [H]	117.5
O-P	O=[P](O)OC(CO)OC(F)(F)F + [OH]	125.1
C-F	O=P(O)(O)OC(CO)O[C](F)F + [F]	127.8

**O=P(O)(O)OC(CO)Oc1ccccc1**

bond	radicals formed	bond dissociation enthalpy (kcal/mol)
C-O	O=P(O)(O)O[CH]CO + [O]c1ccccc1	70.9
C-C	O=P(O)(O)O[CH]Oc1ccccc1 + [CH2]O	90.8
C-H	O=P(O)(O)OC([CH]O)Oc1ccccc1 + [H]	97.2
C-O	[O]P(=O)(O)O + OC[CH]Oc1ccccc1	97.8
C-O	[CH2]C(Oc1ccccc1)OP(=O)(O)O + [OH]	98.0
C-H	O=P(O)(O)O[C](CO)Oc1ccccc1 + [H]	98.2
C-O	[O]C(CO)OP(=O)(O)O + [c]1ccccc1	99.2
O-H	[O]CC(Oc1ccccc1)OP(=O)(O)O + [H]	108.8
C-H	O=P(O)(O)OC(CO)Oc1cc[c]cc1 + [H]	112.6
C-H	O=P(O)(O)OC(CO)Oc1c[c]ccc1 + [H]	112.7
O-P	O=[P](O)O + [O]C(CO)Oc1ccccc1	113.1
C-H	O=P(O)(O)OC(CO)Oc1[c]cccc1 + [H]	113.3
O-H	[O]P(=O)(O)OC(CO)Oc1ccccc1 + [H]	116.6
O-P	O=[P](O)OC(CO)Oc1ccccc1 + [OH]	124.7

**O=P(O)(O)OC(CO)c1ccc(C(F)(F)F)cc1**

bond	radicals formed	bond dissociation enthalpy (kcal/mol)
C-C	O=P(O)(O)O[CH]c1ccc(C(F)(F)F)cc1 + [CH2]O	78.5
C-O	[O]P(=O)(O)O + OC[CH]c1ccc(C(F)(F)F)cc1	86.6
C-H	O=P(O)(O)O[C](CO)c1ccc(C(F)(F)F)cc1 + [H]	87.7
C-H	O=P(O)(O)OC([CH]O)c1ccc(C(F)(F)F)cc1 + [H]	94.1
C-O	[CH2]C(OP(=O)(O)O)c1ccc(C(F)(F)F)cc1 + [OH]	99.0
C-C	O=P(O)(O)O[CH]CO + FC(F)(F)c1cc[c]cc1	102.8
O-H	[O]CC(OP(=O)(O)O)c1ccc(C(F)(F)F)cc1 + [H]	107.9
C-C	O=P(O)(O)OC(CO)c1cc[c]cc1 + F[C](F)F	109.6
C-H	O=P(O)(O)OC(CO)c1[c]cc(C(F)(F)F)cc1 + [H]	113.2
C-H	O=P(O)(O)OC(CO)c1c[c]c(C(F)(F)F)cc1 + [H]	114.4
O-P	O=[P](O)O + [O]C(CO)c1ccc(C(F)(F)F)cc1	115.7
O-H	[O]P(=O)(O)OC(CO)c1ccc(C(F)(F)F)cc1 + [H]	117.9
C-F	O=P(O)(O)OC(CO)c1ccc([C](F)F)cc1 + [F]	118.2
O-P	O=[P](O)OC(CO)c1ccc(C(F)(F)F)cc1 + [OH]	125.4

**O=P(O)(O)OC(CO)c1ccco1**

bond	radicals formed	bond dissociation enthalpy (kcal/mol)
C-C	O=P(O)(O)O[CH]c1ccco1 + [CH2]O	78.3
C-O	[O]P(=O)(O)O + OC[CH]c1ccco1	82.2
C-H	O=P(O)(O)O[C](CO)c1ccco1 + [H]	85.0
C-H	O=P(O)(O)OC([CH]O)c1ccco1 + [H]	95.4
C-O	[CH2]C(OP(=O)(O)O)c1ccco1 + [OH]	99.8
O-H	[O]CC(OP(=O)(O)O)c1ccco1 + [H]	108.4
C-C	O=P(O)(O)O[CH]CO + [c]1ccco1	110.7
O-P	O=[P](O)O + [O]C(CO)c1ccco1	117.0
O-H	[O]P(=O)(O)OC(CO)c1ccco1 + [H]	117.8
C-H	O=P(O)(O)OC(CO)c1c[c]co1 + [H]	120.0
C-H	O=P(O)(O)OC(CO)c1cc[c]o1 + [H]	120.0
C-H	O=P(O)(O)OC(CO)c1[c]cco1 + [H]	120.4
O-P	O=[P](O)OC(CO)c1ccco1 + [OH]	125.3

**O=P(O)(O)OC(CO)c1ccncc1**

bond	radicals formed	bond dissociation enthalpy (kcal/mol)
C-C	O=P(O)(O)O[CH]c1ccncc1 + [CH2]O	77.8
C-O	[O]P(=O)(O)O + OC[CH]c1ccncc1	86.1
C-H	O=P(O)(O)O[C](CO)c1ccncc1 + [H]	86.8
C-H	O=P(O)(O)OC([CH]O)c1ccncc1 + [H]	92.9
C-O	[CH2]C(OP(=O)(O)O)c1ccncc1 + [OH]	98.4
C-C	O=P(O)(O)O[CH]CO + [c]1ccncc1	100.8
O-H	[O]CC(OP(=O)(O)O)c1ccncc1 + [H]	106.7
C-H	O=P(O)(O)OC(CO)c1c[c]ncc1 + [H]	107.6
C-H	O=P(O)(O)OC(CO)c1[c]cncc1 + [H]	113.1
O-P	O=[P](O)O + [O]C(CO)c1ccncc1	114.6
O-H	[O]P(=O)(O)OC(CO)c1ccncc1 + [H]	116.5
O-P	O=[P](O)OC(CO)c1ccncc1 + [OH]	124.5

**O=P(O)(O)OC(F)CO**

bond	radicals formed	bond dissociation enthalpy (kcal/mol)
C-C	O=P(O)(O)O[CH]F + [CH2]O	94.1
C-H	O=P(O)(O)OC(F)[CH]O + [H]	96.3
C-O	[CH2]C(F)OP(=O)(O)O + [OH]	97.4
C-H	O=P(O)(O)O[C](F)CO + [H]	100.0
C-O	[O]P(=O)(O)O + OC[CH]F	101.8
O-H	[O]CC(F)OP(=O)(O)O + [H]	108.3
O-P	O=[P](O)O + [O]C(F)CO	110.4
C-F	O=P(O)(O)O[CH]CO + [F]	116.5
O-H	[O]P(=O)(O)OC(F)CO + [H]	118.6
O-P	O=[P](O)OC(F)CO + [OH]	125.7

**O=P(O)(O)OC(O)CO**

bond	radicals formed	bond dissociation enthalpy (kcal/mol)
C-C	O=P(O)(O)O[CH]O + [CH2]O	90.0
C-H	O=P(O)(O)O[C](O)CO + [H]	96.6
C-H	O=P(O)(O)OC(O)[CH]O + [H]	98.1
C-O	[O]P(=O)(O)O + O[CH]CO	100.1
C-O	[CH2]C(O)OP(=O)(O)O + [OH]	100.1
C-O	O=P(O)(O)O[CH]CO + [OH]	103.1
O-H	[O]C(CO)OP(=O)(O)O + [H]	107.7
O-H	[O]CC(O)OP(=O)(O)O + [H]	109.6
O-P	O=[P](O)O + [O]C(O)CO	115.4
O-H	[O]P(=O)(O)OC(O)CO + [H]	117.1
O-P	O=[P](O)OC(O)CO + [OH]	125.3